**Geometry, computed (gas phase, Å, at the energy minimum)**

**COC(=O)CC(C)(C)[C@@H]1N[C@H](S(C)(=O)=O)[C@H](Cl)[C@@H](Br)S1, C11H19BrClNO4S2**

39
COC(=O)CC(C)(C)[C@@H]1N[C@H](S(C)(=O)=O)[C@H](Cl)[C@@H](Br)S1
H -1.5155 1.2065 -1.5346
H 1.8597 -1.3935 -2.6690
H 1.7915 1.3506 0.1800
C 0.8999 1.5742 -0.4074
H 0.3369 1.1713 2.3557
C -0.4119 1.6637 1.7360
H -1.3941 1.4945 2.1767
H 0.9093 -2.6731 -0.2985
S -1.6334 -1.0862 1.4950
C 1.8741 -2.4677 -2.8321
H -1.1348 -0.9004 -1.3914
H 2.5955 -2.9670 -2.1916
O -0.6563 -2.4569 -3.3912
H -2.0907 -3.3614 1.8069
C -0.1645 3.1489 1.7557
C -0.0327 -2.4929 -0.8250
Br 0.3273 -3.3808 2.3512
H 1.3051 5.2440 1.2154
H 0.8551 2.6530 -0.5590
H 2.0685 -2.6935 -3.8778
O -0.9496 3.9888 1.3931
C -0.2827 -0.4461 0.4141
S 0.2606 -3.0999 -2.4988
O 1.0635 3.4408 2.2160
O 0.3263 -4.5298 -2.4171
C 1.3731 4.8397 2.2220
C -1.2745 -2.8269 1.3319
N -0.2709 -1.0747 -0.8871
H 0.6821 5.3756 2.8667
H 2.3865 4.9122 2.5986
H 0.9918 1.0983 -1.3809
Cl -2.6739 -3.2164 -0.9237
H -1.6924 2.6016 -0.4740
C -1.0946 -3.3190 -0.1035
H -0.8098 -4.3680 -0.1038
H -2.5115 1.0930 -0.0742
C -0.3664 1.0889 0.3025
C -1.5990 1.5180 -0.4929
H 0.6526 -0.7097 0.9160

Rotational constants (GHz): 0.295, 0.135, 0.115

**COC(=O)CC(C)(C)c1cc(C(=O)OC)co1, C12H16O5**

33
COC(=O)CC(C)(C)c1cc(C(=O)OC)co1
H 4.7337 1.2196 3.4422
H 4.9445 -0.1526 2.3184
H -3.4784 1.7045 -1.8185
C 1.4776 0.7696 0.6044
C -0.5030 0.7397 -0.4216
H 1.2603 0.0608 -1.5146
O 3.7088 0.1936 0.0686
C -1.7391 0.5618 -1.2437
C 4.6299 0.8829 2.4175
C 2.9104 0.6198 0.8661
C -2.5574 1.8544 -1.2547
H -1.0013 -3.9505 0.8827
H -1.9921 2.6577 -1.7266
H -0.7340 0.9721 -3.1102
H 0.3915 -2.9413 0.4528
C -0.4862 -3.0165 1.0904
H -2.8159 2.1626 -0.2431
O -1.3559 -1.9033 0.8579
H -2.9860 -0.2022 0.3554
O -0.6852 1.2173 0.8522
H -0.2066 -2.9538 2.1355
H 5.2232 1.4999 1.7480
O -1.5930 -2.6390 -1.2493
C -2.6086 -0.5507 -0.6040
H -3.4442 -0.7670 -1.2682
C -1.8222 -1.8165 -0.3980
O 3.2382 1.0119 2.1106
H 0.5564 1.5820 2.4679
H -2.2459 0.0714 -3.2759
C -1.3475 0.1865 -2.6701
H -0.7998 -0.7527 -2.7051
C 0.8063 0.4530 -0.6225
C 0.5214 1.2248 1.4556

Rotational constants (GHz): 0.758, 0.290, 0.253